Distorted molecules, computed positions (Å), displacements from the relaxed shape (Å), forces (eV/Å, ±0.009) and work on the way back, half of force times distance (eV). Atoms in the order of the SMILES, hydrogens last

FC/C=C/C=C/C=C\c1ccccc1:

F1: at (5.18, 1.18, 3.18); moved by (0.02, 0.05, -0.07); force (-0.27, -0.83, 0.42); work (0.04)
C2: at (4.12, 1.93, 2.71); moved by (-0.03, 0.00, 0.00); force (0.38, 1.50, -0.72); work (0.01)
C3: at (2.74, 1.38, 2.93); moved by (-0.09, 0.10, 0.02); force (2.35, -1.25, -0.01); work (0.17)
C4: at (2.00, 0.92, 1.90); moved by (-0.01, -0.05, 0.01); force (1.09, 2.72, -1.35); work (0.08)
C5: at (0.72, 0.41, 2.09); moved by (0.01, 0.05, 0.03); force (-3.19, -2.19, -1.66); work (0.10)
C6: at (-0.18, 0.09, 1.05); moved by (-0.07, 0.03, 0.02); force (2.72, 0.17, 1.31); work (0.08)
C7: at (-1.41, -0.53, 1.34); moved by (0.01, -0.01, 0.12); force (-0.22, -1.36, -11.85); work (0.71)
C8: at (-2.32, -1.02, 0.31); moved by (-0.04, -0.12, 0.05); force (8.71, 3.70, -0.96); work (0.42)
C9: at (-2.02, -0.91, -1.22); moved by (0.02, 0.00, -0.03); force (1.09, -1.22, 4.35); work (0.05)
C10: at (-0.73, -1.32, -1.68); moved by (0.10, 0.00, 0.07); force (-8.87, 2.87, -8.57); work (0.74)
C11: at (-0.76, -1.37, -3.23); moved by (-0.12, -0.06, -0.10); force (12.13, -3.36, 9.46); work (1.10)
C12: at (-1.67, -0.83, -3.88); moved by (-0.01, 0.07, 0.09); force (-0.24, 1.01, -11.62); work (0.49)
C13: at (-2.85, -0.61, -3.46); moved by (0.03, -0.10, -0.03); force (-9.82, 4.44, 4.62); work (0.44)
C14: at (-3.08, -0.56, -2.01); moved by (-0.01, -0.04, 0.05); force (-0.60, -0.02, -3.22); work (0.08)
H15: at (4.41, 2.20, 1.70); moved by (0.04, 0.13, 0.05); force (-0.61, -0.63, -0.74); work (0.07)
H16: at (4.27, 2.90, 3.16); moved by (0.06, 0.01, -0.07); force (-0.35, 0.53, 0.97); work (0.04)
H17: at (2.64, 1.05, 3.96); moved by (0.11, -0.02, 0.03); force (-0.72, 0.18, -0.10); work (0.04)
H18: at (2.30, 1.32, 0.84); moved by (-0.03, 0.14, -0.04); force (-0.55, -1.15, 1.83); work (0.11)
H19: at (0.38, 0.02, 3.06); moved by (-0.01, -0.13, -0.02); force (0.42, 0.68, -0.07); work (0.05)
H20: at (0.21, 0.19, 0.02); moved by (-0.01, -0.09, -0.01); force (-0.56, 0.25, 0.51); work (0.01)
H21: at (-1.74, -0.52, 2.20); moved by (0.01, 0.08, -0.05); force (-3.09, -0.07, 8.89); work (0.24)
H22: at (-3.24, -1.22, 0.50); moved by (0.03, 0.00, -0.07); force (-5.69, -1.55, 1.65); work (0.14)
H23: at (-0.07, -1.69, -1.12); moved by (-0.03, -0.01, -0.01); force (5.17, -2.71, 4.00); work (0.08)
H24: at (0.40, -1.63, -3.47); moved by (0.10, 0.01, 0.07); force (-3.29, 0.56, -0.70); work (0.19)
H25: at (-1.56, -0.77, -5.09); moved by (-0.04, 0.13, -0.05); force (0.03, -0.07, 2.82); work (0.08)
H26: at (-3.78, -0.10, -4.06); moved by (-0.09, 0.10, 0.02); force (2.66, -1.65, 1.04); work (0.19)
H27: at (-4.08, -0.23, -1.61); moved by (-0.06, -0.01, 0.03); force (1.30, -0.56, -0.33); work (0.04)

Sum of the work: 5.78 eV. Energy above the relaxed shape: 5.72 eV

CC(=O)O[C@@H]1N[C@@H]1C:

C1: at (-1.63, 0.24, 2.24); moved by (0.00, -0.06, 0.00); force (0.08, 3.72, -3.65); work (0.11)
C2: at (-0.53, -0.29, 1.28); moved by (-0.08, -0.03, -0.22); force (0.23, -0.82, 6.90); work (0.76)
O3: at (-0.04, -1.36, 1.69); moved by (0.01, 0.03, 0.13); force (0.13, 0.98, -2.98); work (0.18)
O4: at (0.10, 0.74, 0.67); moved by (-0.02, 0.05, -0.06); force (-0.65, -1.07, 0.01); work (0.02)
C5: at (1.20, 0.26, 0.01); moved by (-0.03, 0.02, 0.02); force (2.51, 1.07, -4.24); work (0.07)
N6: at (1.58, 1.31, -1.19); moved by (0.06, 0.21, -0.06); force (-5.95, -3.37, 1.85); work (0.59)
C7: at (0.94, -0.23, -1.45); moved by (-0.10, 0.06, -0.08); force (7.86, 0.62, 4.57); work (0.56)
C8: at (-0.28, -0.46, -2.05); moved by (0.05, -0.05, -0.07); force (-5.76, 2.60, -0.19); work (0.20)
H9: at (-1.26, 1.21, 2.76); moved by (0.08, 0.00, 0.00); force (-0.66, -1.50, -1.22); work (0.03)
H10: at (-2.05, -0.37, 2.96); moved by (-0.05, 0.07, 0.02); force (-0.21, -1.92, 1.09); work (0.05)
H11: at (-2.42, 0.47, 1.47); moved by (-0.01, -0.08, -0.06); force (0.03, 0.57, 1.24); work (0.06)
H12: at (2.12, -0.09, 0.61); moved by (0.09, 0.04, 0.00); force (-2.05, 0.50, -0.91); work (0.08)
H13: at (2.50, 1.13, -1.28); moved by (-0.02, -0.05, -0.01); force (4.26, -0.59, -0.61); work (0.02)
H14: at (1.81, -1.00, -1.64); moved by (0.04, 0.01, 0.06); force (-1.63, 1.60, -0.20); work (0.03)
H15: at (-1.08, 0.46, -1.55); moved by (-0.09, 0.10, 0.04); force (1.97, -2.94, -1.73); work (0.27)
H16: at (-0.68, -1.47, -1.89); moved by (0.07, -0.08, -0.13); force (0.07, 0.29, 0.38); work (0.03)
H17: at (-0.21, -0.32, -3.11); moved by (0.06, -0.03, -0.05); force (-0.25, 0.29, -0.33); work (0.00)

Sum of the work: 3.07 eV. Energy above the relaxed shape: 3.36 eV